Reaction enthalpies from bond strengths (calculated, gas phase, 298.15 K, bond dissociation enthalpies in kJ/mol, machine-learned potential, ±2 kJ/mol)

O=[N+]([O-])c1ccncn1 + CCl → Cc1cncnc1[N+](=O)[O-] + Cl
Broken: C-H in O=[N+]([O-])c1ccncn1 488, C-Cl in CCl 350
Formed: C-C in Cc1cncnc1[N+](=O)[O-] 449, H-Cl in Cl 431
ΔH = 838 - 880 = -42 kJ/mol